(GaN)16 clusters by shape (from a machine-learned potential, ±1.7 kJ/mol), computed

| shape | neighbours per atom | length × width × height (Å) | energy above the lowest of the shapes tried (kJ/mol) |
| --- | --- | --- | --- |
| hollow cage | 3.0 | 6.5 × 6.0 × 6.0 | 0 |
| block of 2 × 4 × 4 atoms | 4.0 | 6.1 × 6.1 × 2.3 | 940 |
| stack of 4 rings of 8 atoms | 3.5 | 6.0 × 4.9 × 4.9 | 689 |

Lowest (Å):
atom,x,y,z
N,0.239,-0.263,3.498
Ga,-1.543,-0.164,2.876
Ga,0.349,1.517,2.872
N,-1.519,1.714,2.664
Ga,1.304,-1.464,2.573
N,-2.505,-1.429,1.908
Ga,-1.292,-2.707,1.309
N,0.506,-2.963,1.833
N,1.715,2.322,1.898
N,2.884,-0.847,1.827
Ga,2.840,0.967,1.298
Ga,-2.042,2.298,0.985
Ga,0.940,3.103,0.397
N,-0.892,3.397,0.036
Ga,-3.192,-0.572,0.406
N,-3.270,1.281,0.042
N,-1.020,-3.337,-0.452
N,-3.039,-1.071,-1.410
Ga,-1.601,-2.179,-1.776
Ga,0.812,-3.171,-0.020
Ga,3.053,-1.180,-0.025
N,2.188,-2.466,-1.055
N,3.433,0.619,-0.463
N,1.414,2.886,-1.419
Ga,2.346,1.327,-1.785
Ga,-0.453,2.759,-1.688
Ga,-2.694,0.767,-1.683
N,-1.392,1.556,-2.753
N,-0.393,-1.655,-3.080
Ga,-0.202,0.217,-3.257
Ga,1.403,-1.587,-2.495
N,1.680,0.187,-3.085